**Computed bond dissociation enthalpies (isolated molecules, 298.15 K, ±2 kJ/mol)**

CCCNS(=O)(=O)CN

bond: radicals formed, bond dissociation enthalpy (kJ/mol)
- C-S: CCCN[S](=O)=O + [CH2]N, 287.7
- N-S: CCC[NH] + NC[S](=O)=O, 303.4
- C-C: [CH2]C + [CH2]NS(=O)(=O)CN, 354.8
- C-N: [CH2]CC + [NH]S(=O)(=O)CN, 371.1
- C-N: [CH2]S(=O)(=O)NCCC + [NH2], 375.9
- C-C: [CH3] + [CH2]CNS(=O)(=O)CN, 376.9
- C-H: CCCNS(=O)(=O)[CH]N + [H], 381.0
- C-H: CC[CH]NS(=O)(=O)CN + [H], 396.9
- N-H: CCC[N]S(=O)(=O)CN + [H], 415.4
- C-H: C[CH]CNS(=O)(=O)CN + [H], 415.4
- C-H: [CH2]CCNS(=O)(=O)CN + [H], 425.0
- N-H: CCCNS(=O)(=O)C[NH] + [H], 430.6

CCCNS(=O)(=O)CO

- C-S: CCCN[S](=O)=O + [CH2]O, 297.6
- N-S: CCC[NH] + O=[S](=O)CO, 312.9
- C-C: [CH2]C + [CH2]NS(=O)(=O)CO, 354.7
- C-C: [CH3] + [CH2]CNS(=O)(=O)CO, 378.1
- C-N: [CH2]CC + [NH]S(=O)(=O)CO, 380.1
- C-H: CCCNS(=O)(=O)[CH]O + [H], 394.8
- C-H: CC[CH]NS(=O)(=O)CO + [H], 396.5
- C-O: [CH2]S(=O)(=O)NCCC + [OH], 403.6
- C-H: C[CH]CNS(=O)(=O)CO + [H], 415.5
- N-H: CCC[N]S(=O)(=O)CO + [H], 423.8
- C-H: [CH2]CCNS(=O)(=O)CO + [H], 425.5
- O-H: CCCNS(=O)(=O)C[O] + [H], 456.4